**Calculated isomers of C13H15NO (gas phase, 298.15 K, ±1 kJ/mol)**

isomer: enthalpy above the lowest of these (kJ/mol)
Nc1ccc(C2=CCC[C@@H]2[C@@H]2CO2)cc1: 0.0
Nc1ccc(C2=CCC[C@@H]2[C@H]2CO2)cc1: 0.6